# Bond strengths (computed, isolated molecules, 298.15 K, some bonds left out, ±2 kJ/mol)

## CC(=O)OCOC(=O)C(O)F

bond: radicals formed | bond dissociation enthalpy (kJ/mol)
C-C: [CH3] (methyl radical) + O=[C]OCOC(=O)C(O)F | 403.0
C-O: C[C]=O (acetyl radical) + [O]COC(=O)C(O)F | 403.5
C-O: CC([O])=O + [CH2]OC(=O)C(O)F | 375.4
C-O: CC(=O)OC[O] + O=[C]C(O)F | 409.1
C-C: CC(=O)OCO[C]=O + O[CH]F | 376.3
C-O: CC(=O)OCOC(=O)[CH]F + [OH] (hydroxyl radical) | 410.2
C-F: CC(=O)OCOC(=O)[CH]O + [F] (fluorine atom) | 428.4
C-H: [CH2]C(=O)OCOC(=O)C(O)F + [H] (hydrogen atom) | 412.5
C-H: CC(=O)O[CH]OC(=O)C(O)F + [H] (hydrogen atom) | 423.2
C-H: CC(=O)OCOC(=O)[C](O)F + [H] (hydrogen atom) | 383.6
O-H: CC(=O)OCOC(=O)C([O])F + [H] (hydrogen atom) | 455.3

## CC(=O)OCOC(=O)C(O)O

C-C: [CH3] (methyl radical) + O=[C]OCOC(=O)C(O)O | 402.5
C-O: C[C]=O (acetyl radical) + [O]COC(=O)C(O)O | 405.6
C-O: CC([O])=O + [CH2]OC(=O)C(O)O | 375.9
C-O: CC(=O)OC[O] + O=[C]C(O)O | 407.8
C-C: CC(=O)OCO[C]=O + O[CH]O | 378.1
C-O: CC(=O)OCOC(=O)[CH]O + [OH] (hydroxyl radical) | 356.1
C-H: [CH2]C(=O)OCOC(=O)C(O)O + [H] (hydrogen atom) | 412.8
C-H: CC(=O)O[CH]OC(=O)C(O)O + [H] (hydrogen atom) | 426.1
C-H: CC(=O)OCOC(=O)[C](O)O + [H] (hydrogen atom) | 347.0
O-H: CC(=O)OCOC(=O)C([O])O + [H] (hydrogen atom) | 448.2

## CC(=O)OCOC(=O)C(O)OC(C)=O

C-C: [CH3] (methyl radical) + CC(=O)OC(O)C(=O)OCO[C]=O | 403.1
C-O: C[C]=O (acetyl radical) + CC(=O)OC(O)C(=O)OC[O] | 404.9
C-O: [CH2]OC(C)=O + CC(=O)OC(O)C([O])=O | 383.2
C-O: CC(=O)OC[O] + CC(=O)OC(O)[C]=O | 405.7
C-C: CC(=O)OCO[C]=O + CC(=O)O[CH]O | 368.2
C-O: CC(=O)O[CH]C(=O)OCOC(C)=O + [OH] (hydroxyl radical) | 386.9
C-O: CC(=O)OCOC(=O)[CH]O + CC([O])=O | 322.0
C-O: CC(=O)OCOC(=O)C([O])O + C[C]=O (acetyl radical) | 414.3
C-C: CC(=O)OCOC(=O)C(O)O[C]=O + [CH3] (methyl radical) | 401.8
C-H: [CH2]C(=O)OCOC(=O)C(O)OC(C)=O + [H] (hydrogen atom) | 412.6
C-H: CC(=O)O[CH]OC(=O)C(O)OC(C)=O + [H] (hydrogen atom) | 424.7
C-H: CC(=O)OCOC(=O)[C](O)OC(C)=O + [H] (hydrogen atom) | 371.2
O-H: CC(=O)OCOC(=O)C([O])OC(C)=O + [H] (hydrogen atom) | 453.0
C-H: [CH2]C(=O)OC(O)C(=O)OCOC(C)=O + [H] (hydrogen atom) | 415.2

## CC(=O)OCOC(=O)C(O)S(C)(=O)=O

C-C: [CH3] (methyl radical) + CS(=O)(=O)C(O)C(=O)OCO[C]=O | 402.2
C-O: C[C]=O (acetyl radical) + CS(=O)(=O)C(O)C(=O)OC[O] | 401.6
C-O: CC([O])=O + [CH2]OC(=O)C(O)S(C)(=O)=O | 376.2
C-O: [CH2]OC(C)=O + CS(=O)(=O)C(O)C([O])=O | 393.3
C-O: CC(=O)OC[O] + CS(=O)(=O)C(O)[C]=O | 411.6
C-C: CC(=O)OCO[C]=O + CS(=O)(=O)[CH]O | 349.6
C-O: CC(=O)OCOC(=O)[CH]S(C)(=O)=O + [OH] (hydroxyl radical) | 389.4
C-S: CC(=O)OCOC(=O)[CH]O + C[S](=O)=O | 221.6
C-S: CC(=O)OCOC(=O)C(O)[S](=O)=O + [CH3] (methyl radical) | 298.4
C-H: [CH2]C(=O)OCOC(=O)C(O)S(C)(=O)=O + [H] (hydrogen atom) | 412.4
C-H: CC(=O)O[CH]OC(=O)C(O)S(C)(=O)=O + [H] (hydrogen atom) | 423.8
C-H: CC(=O)OCOC(=O)[C](O)S(C)(=O)=O + [H] (hydrogen atom) | 378.2
C-H: [CH2]S(=O)(=O)C(O)C(=O)OCOC(C)=O + [H] (hydrogen atom) | 430.7